Geometry and vibrations (computed, gas phase, Å, at the energy minimum)

**COc1nnn([C@H](O)[C@@H]2CCCC[C@H]2C(=O)O)n1, C10H16N4O4**

Harmonic vibrations (cm^-1): 28, 38, 49, 71, 92, 114, 143, 151, 163, 179, 214, 253, 277, 291, 300, 326, 360, 392, 408, 426, 472, 514, 520, 542, 594, 607, 636, 698, 713, 762, 769, 803, 834, 872, 874, 894, 941, 979, 980, 1022, 1058, 1073, 1076, 1093, 1113, 1120, 1129, 1146, 1165, 1189, 1194, 1217, 1228, 1237, 1254, 1265, 1272, 1302, 1321, 1332, 1363, 1370, 1377, 1384, 1385, 1393, 1398, 1400, 1411, 1447, 1459, 1469, 1489, 1493, 1497, 1500, 1509, 1511, 1602, 1825, 3016, 3025, 3030, 3034, 3042, 3051, 3059, 3085, 3086, 3088, 3094, 3112, 3127, 3179, 3763, 3794
Zero-point energy: 7.622 eV
Entropy at 298.15 K (vibrations below 60 cm^-1 counted as 60): 548.9 J/(mol K)
Rotational constants (GHz): 0.691, 0.255, 0.228

34
C10H16N4O4
N -1.30 1.02 -1.81
O 1.64 2.09 1.45
C -0.21 -1.58 0.23
H -0.01 1.06 -4.12
H 1.94 2.90 1.87
C -1.30 0.64 0.61
N -3.27 0.05 -2.24
N -3.06 -0.03 -0.94
H 2.71 -0.46 1.35
H -0.95 1.76 -5.47
C 1.98 -0.89 2.04
H -2.02 0.16 1.27
H 0.69 0.35 -0.12
C 1.70 -2.34 1.66
C 0.70 -0.04 2.00
H 2.63 -2.91 1.68
O -1.20 1.97 1.01
H -0.47 2.37 0.52
N -1.90 0.55 -0.71
H -0.94 -2.01 0.91
H -0.64 -1.62 -0.77
C -0.89 1.64 -4.40
H 0.85 -3.44 0.00
H -0.85 2.62 -3.91
C 0.03 -0.12 0.62
C -2.19 0.70 -2.73
O -2.08 0.95 -4.02
H 1.78 -2.02 -0.47
H 2.40 -0.83 3.05
H 1.03 -2.79 2.39
O 1.03 1.75 3.58
C 1.07 -2.41 0.27
C 1.09 1.35 2.45
H 0.00 -0.41 2.76

**COc1nnn(CO)n1, C3H6N4O2**

Harmonic vibrations (cm^-1): 66, 81, 128, 178, 219, 294, 354, 397, 472, 544, 679, 714, 769, 807, 1009, 1036, 1050, 1113, 1137, 1189, 1208, 1216, 1229, 1370, 1398, 1418, 1436, 1451, 1479, 1500, 1507, 1512, 1607, 3061, 3081, 3142, 3176, 3182, 3827
Zero-point energy: 3.102 eV
Entropy at 298.15 K (vibrations below 60 cm^-1 counted as 60): 381.6 J/(mol K)
Rotational constants (GHz): 5.323, 0.950, 0.854

15
C3H6N4O2
N -0.25 1.02 -0.83
H 1.17 -0.74 2.98
N 0.82 1.28 -0.10
H -3.19 -0.83 -2.27
C 2.15 0.09 1.55
H 2.76 0.98 1.43
C -2.39 -0.16 -1.97
N 0.24 -0.81 0.36
C -0.58 -0.25 -0.52
H -1.78 0.13 -2.83
O -1.61 -0.91 -1.03
O 1.65 0.08 2.85
N 1.08 0.19 0.57
H 2.72 -0.81 1.31
H -2.79 0.73 -1.50

**COc1nnnc(B(O)O)c1NO, C4H7BN4O4**

Harmonic vibrations (cm^-1): 59, 72, 120, 134, 154, 174, 191, 218, 268, 286, 308, 333, 352, 402, 485, 536, 561, 583, 598, 640, 698, 717, 720, 822, 835, 851, 966, 1027, 1039, 1058, 1071, 1108, 1182, 1184, 1217, 1271, 1324, 1385, 1406, 1433, 1457, 1494, 1506, 1513, 1523, 1571, 1632, 3067, 3154, 3180, 3544, 3749, 3812, 3853
Zero-point energy: 3.896 eV
Entropy at 298.15 K (vibrations below 60 cm^-1 counted as 60): 458.9 J/(mol K)
Rotational constants (GHz): 1.327, 0.615, 0.428

20
C4H7BN4O4
O 2.56 2.13 0.08
H -2.04 -3.12 0.23
C 0.22 0.15 0.23
H 1.38 1.17 1.49
N -1.26 -1.09 -1.17
O -1.37 -1.35 1.10
N 0.30 0.26 -2.15
H 1.85 1.62 -2.95
C 0.78 0.64 -0.94
N -0.70 -0.56 -2.26
C -0.83 -0.77 0.03
H -3.24 -1.83 0.32
O -0.32 0.82 2.40
B 1.97 1.66 -1.05
C -2.41 -2.30 0.84
H -0.53 -0.00 2.86
N 0.71 0.42 1.50
H -2.72 -2.66 1.82
H 3.27 2.76 -0.11
O 2.38 2.06 -2.28